## Conformers, calculated (isolated molecules, atoms numbered as in the SMILES, hydrogens last, from a machine-learned potential, ±0.004 eV)

### Cc1cccc2c1CC[C@](C(=O)C(N)=O)(N(C)C)C2

conformer,shape,relative energy (eV)
1,C9-C10-C11-O12 -28°; C10-C11-C13-N14 -167°; C11-C13-N14-H30 -8°; C9-C10-N16-C17 72°,0.000
2,C9-C10-C11-O12 -8°; C10-C11-C13-N14 168°; C11-C13-N14-H30 6°; C9-C10-N16-C17 75°,0.007
3,C9-C10-C11-O12 151°; C10-C11-C13-N14 -178°; C11-C13-N14-H30 2°; C9-C10-N16-C17 66°,0.013
4,C9-C10-C11-O12 128°; C10-C11-C13-N14 -155°; C11-C13-N14-H30 -171°; C9-C10-N16-C17 -39°,0.016

### OB(O)C1C=CC=CC=C1

conformer,shape,relative energy (eV)
1,H11-O1-B2-O3 2°; O1-B2-O3-H12 -175°; O1-B2-C4-C5 48°,0.000
2,H11-O1-B2-O3 -175°; O1-B2-O3-H12 175°; O1-B2-C4-C5 -154°,0.036
3,H11-O1-B2-O3 -180°; O1-B2-O3-H12 -1°; O1-B2-C4-C5 -43°,0.064
4,H11-O1-B2-O3 -1°; O1-B2-O3-H12 2°; O1-B2-C4-C5 155°,0.200

19
OB(O)C1C=CC=CC=C1 conformer 1, 0.000 eV
O 1.78 2.05 -0.09
B 0.78 1.40 0.57
O 0.92 1.16 1.90
C -0.56 1.07 -0.25
C -0.28 0.43 -1.59
C 0.33 -0.76 -1.71
C 0.69 -1.63 -0.61
C 0.01 -1.76 0.55
C -1.21 -1.06 0.90
C -1.52 0.19 0.50
H 2.52 2.23 0.49
H 0.18 0.64 2.23
H -1.03 2.04 -0.42
H -0.57 0.97 -2.48
H 0.57 -1.11 -2.71
H 1.51 -2.31 -0.79
H 0.33 -2.54 1.23
H -1.93 -1.60 1.51
H -2.50 0.59 0.74

19
OB(O)C1C=CC=CC=C1 conformer 2, 0.036 eV
O 0.99 -1.84 -1.54
B 0.52 -1.61 -0.28
O 1.23 -2.16 0.73
C -0.87 -0.85 -0.02
C -0.92 -0.16 1.31
C -0.02 0.78 1.66
C 0.98 1.33 0.77
C 0.83 1.52 -0.57
C -0.36 1.21 -1.34
C -1.19 0.18 -1.08
H 0.49 -1.35 -2.19
H 0.89 -1.89 1.59
H -1.64 -1.62 -0.05
H -1.70 -0.43 2.02
H -0.05 1.19 2.66
H 1.88 1.72 1.22
H 1.62 2.05 -1.09
H -0.59 1.87 -2.16
H -2.10 0.08 -1.65

19
OB(O)C1C=CC=CC=C1 conformer 3, 0.064 eV
O -2.41 0.14 2.04
B -1.14 -0.35 1.87
O -0.63 -1.14 2.85
C -0.27 -0.01 0.60
C -1.04 -0.07 -0.69
C -0.57 0.51 -1.81
C 0.74 1.09 -1.95
C 1.87 0.65 -1.33
C 1.94 -0.48 -0.42
C 0.97 -0.85 0.43
H -2.70 0.68 1.30
H -1.25 -1.26 3.57
H 0.07 1.03 0.72
H -1.99 -0.59 -0.72
H -1.20 0.51 -2.70
H 0.86 1.86 -2.71
H 2.81 1.09 -1.63
H 2.86 -1.05 -0.44
H 1.07 -1.75 1.02

19
OB(O)C1C=CC=CC=C1 conformer 4, 0.200 eV
O -2.54 0.06 1.67
B -1.30 0.63 1.59
O -0.88 1.64 2.41
C -0.30 0.08 0.51
C 0.75 1.06 0.08
C 1.85 0.67 -0.60
C 2.07 -0.67 -1.10
C 1.11 -1.52 -1.55
C -0.31 -1.23 -1.61
C -0.97 -0.45 -0.73
H -3.11 0.40 2.36
H -1.50 1.91 3.08
H 0.22 -0.77 0.97
H 0.63 2.10 0.34
H 2.62 1.40 -0.81
H 3.10 -0.97 -1.24
H 1.44 -2.44 -2.02
H -0.86 -1.66 -2.44
H -2.02 -0.23 -0.91